Computed torsional energies (isolated molecules, the rest relaxed at each angle, atoms numbered as in the SMILES, hydrogens last, machine-learned potential, ±0.4 kJ/mol):

O=C1C=CC[C@@H](C(F)(F)F)C1

C5-C6-C7-F8 angle (degrees),relative energy (kJ/mol)
0,18.8
30,10.7
60,0.0
90,7.3
120,18.7
150,11.1
180,0.0
210,7.3
240,18.7
270,11.0
300,0.0
330,7.4

C=CC=C=O

C1-C2-C3-C4 angle (degrees),relative energy (kJ/mol)
0,6.2
30,7.4
60,13.5
90,21.7
120,18.6
150,5.7
180,0.0
210,5.7
240,18.6
270,21.7
300,13.5
330,7.4

CC#C[C@@H]1C(=O)NC(=O)[C@@H]1c1ccc(C)cc1

C8-C10-C11-C12 angle (degrees),relative energy (kJ/mol)
0,6.5
30,19.7
60,11.8
90,1.5
120,0.0
150,1.0
180,7.0
210,20.6
240,12.6
270,2.2
300,0.1
330,1.3

CC(=O)c1ccnc(S)n1

C1-C2-C4-C5 angle (degrees),relative energy (kJ/mol)
0,23.4
30,24.4
60,26.9
90,25.6
120,14.7
150,3.9
180,0.0
210,3.9
240,14.7
270,25.6
300,26.9
330,24.4

FC(F)(F)c1ccc([C@@H]2CCO2)cc1

C7-C8-C9-C10 angle (degrees),relative energy (kJ/mol)
0,9.4
30,6.9
60,1.4
90,0.1
120,1.7
150,5.2
180,9.5
210,6.3
240,1.5
270,0.0
300,1.7
330,5.4